Calculated bond strengths (isolated molecules, 298.15 K, ±0.5 kcal/mol):

Nc1cncc(S)c1

| bond | radicals formed | bond dissociation enthalpy (kcal/mol) |
| --- | --- | --- |
| C-H | Nc1[c]c(S)cnc1 + hydrogen atom ([H]) | 113.3 |
| C-H | Nc1cn[c]c(S)c1 + hydrogen atom ([H]) | 108.2 |
| C-H | Nc1[c]ncc(S)c1 + hydrogen atom ([H]) | 107.1 |
| C-N | amino radical ([NH2]) + Sc1c[c]cnc1 | 104.5 |
| N-H | [NH]c1cncc(S)c1 + hydrogen atom ([H]) | 91.8 |
| C-S | Nc1c[c]cnc1 + sulfanyl radical ([SH]) | 87.8 |
| S-H | Nc1cncc([S])c1 + hydrogen atom ([H]) | 80.5 |

Nc1cncc([N+](=O)[O-])c1

| bond | radicals formed | bond dissociation enthalpy (kcal/mol) |
| --- | --- | --- |
| C-H | Nc1[c]c([N+](=O)[O-])cnc1 + hydrogen atom ([H]) | 115.8 |
| C-H | Nc1cn[c]c([N+](=O)[O-])c1 + hydrogen atom ([H]) | 110.4 |
| C-H | Nc1[c]ncc([N+](=O)[O-])c1 + hydrogen atom ([H]) | 107.2 |
| C-N | amino radical ([NH2]) + O=[N+]([O-])c1c[c]cnc1 | 105.7 |
| N-H | [NH]c1cncc([N+](=O)[O-])c1 + hydrogen atom ([H]) | 93.6 |
| C-N | Nc1c[c]cnc1 + O=[N+][O-] | 72.1 |

O=C(O)c1cncc(CO)c1

| bond | radicals formed | bond dissociation enthalpy (kcal/mol) |
| --- | --- | --- |
| C-H | O=C(O)c1[c]c(CO)cnc1 + hydrogen atom ([H]) | 113.7 |
| O-H | [O]C(=O)c1cncc(CO)c1 + hydrogen atom ([H]) | 110.4 |
| C-O | O=[C]c1cncc(CO)c1 + hydroxyl radical ([OH]) | 109.8 |
| C-H | O=C(O)c1[c]ncc(CO)c1 + hydrogen atom ([H]) | 108.4 |
| C-H | O=C(O)c1cn[c]c(CO)c1 + hydrogen atom ([H]) | 107.0 |
| C-C | O=[C]O + OCc1c[c]cnc1 | 106.1 |
| O-H | [O]Cc1cncc(C(=O)O)c1 + hydrogen atom ([H]) | 105.6 |
| C-C | O=C(O)c1c[c]cnc1 + [CH2]O | 99.6 |
| C-H | O=C(O)c1cncc([CH]O)c1 + hydrogen atom ([H]) | 82.8 |
| C-O | [CH2]c1cncc(C(=O)O)c1 + hydroxyl radical ([OH]) | 81.3 |